Bond dissociation enthalpy by substituent, calculated (gas phase, 298.15 K, from a machine-learned potential, ±0.02 eV):

substituent: molecule, product, bond dissociation enthalpy (eV)
mercapto: [N-]=[N+]=NC(=O)c1ccc(S)cc1, [N-]=[N+]=NC(=O)c1[c]cc(S)cc1 + [H], 4.926
H: [N-]=[N+]=NC(=O)c1ccccc1, [N-]=[N+]=NC(=O)c1[c]cccc1 + [H], 4.925
phenyl: [N-]=[N+]=NC(=O)c1ccc(-c2ccccc2)cc1, [N-]=[N+]=NC(=O)c1[c]cc(-c2ccccc2)cc1 + [H], 4.922
methoxy: COc1ccc(C(=O)N=[N+]=[N-])cc1, COc1c[c]c(C(=O)N=[N+]=[N-])cc1 + [H], 4.915
methyl: Cc1ccc(C(=O)N=[N+]=[N-])cc1, Cc1c[c]c(C(=O)N=[N+]=[N-])cc1 + [H], 4.919
carboxy: [N-]=[N+]=NC(=O)c1ccc(C(=O)O)cc1, [N-]=[N+]=NC(=O)c1[c]cc(C(=O)O)cc1 + [H], 4.998
bromo: [N-]=[N+]=NC(=O)c1ccc(Br)cc1, [N-]=[N+]=NC(=O)c1[c]cc(Br)cc1 + [H], 4.932
acetoxy: CC(=O)Oc1ccc(C(=O)N=[N+]=[N-])cc1, CC(=O)Oc1c[c]c(C(=O)N=[N+]=[N-])cc1 + [H], 4.932